## Bonds broken and formed (computed, gas phase, 298.15 K, bond dissociation enthalpies in kcal/mol, ±0.5 kcal/mol)

c1c[nH]c(C2CC2)n1 + water (O) → Oc1ncc[nH]1 + cyclopropane (C1CC1); broken C-C in c1c[nH]c(C2CC2)n1 119.5, O-H in water (O) 118.6; formed C-O in Oc1ncc[nH]1 119.3, C-H in cyclopropane (C1CC1) 108.7; ΔH 238.1 - 228.0 = 10.1 kcal/mol

CC(C)(C)N=CC=CF + chloromethane (CCl) → fluoromethane (CF) + CC(C)(C)N=CC=CCl; broken F-C in CC(C)(C)N=CC=CF 124.0, C-Cl in chloromethane (CCl) 83.6; formed F-C in fluoromethane (CF) 110.3, C-Cl in CC(C)(C)N=CC=CCl 95.3; ΔH 207.6 - 205.6 = 2.0 kcal/mol